Enthalpies of isomers, computed (isolated molecules, 298.15 K)

C14H23N3 (±0.3 kcal/mol)

isomer: relative enthalpy (kcal/mol)
C[C@H]1C[C@@H](C)NC[C@H]1Nc1ccccc1CN: 0.0
C[C@H]1C[C@@H](C)NC[C@@H]1Nc1ccccc1CN: 0.2
C[C@H]1C[C@H](C)[C@H](Nc2ccccc2CN)CN1: 1.5
C[C@H]1C[C@H](C)[C@@H](Nc2ccccc2CN)CN1: 4.9

C13H14OS (±0.2 kcal/mol)

CS/C=C/C=C/C=C/Oc1ccccc1: 0.0
CS/C=C/C=C/C=C\Oc1ccccc1: 0.9
CS/C=C/C=C\C=C/Oc1ccccc1: 2.2
CS/C=C/C=C\C=C\Oc1ccccc1: 2.5

C9H12O (±0.2 kcal/mol)

CC/C(C)=C/c1ccco1: 0.0
CC/C(C)=C\c1ccco1: 0.0

C8H16O2Si (±0.5 kcal/mol)

C=CCOC(=O)C[Si](C)(C)C: 0.0
CO/C=C/C(=O)C[Si](C)(C)C: 13.1
COCCC(=C=O)[Si](C)(C)C: 19.9
CC(C)(C)C(=O)CCC(=O)[SiH3]: 31.1
CC#CCC(O)(O)[Si](C)(C)C: 31.4